Proton affinities, calculated (gas phase, 298.15 K, from a machine-learned potential, ±0.02 eV)

NCNC(=O)NCCO:

ion formed: atom | proton affinity (eV)
- NCNC(=[OH+])NCCO: O | 10.061
- [NH3+]CNC(=O)NCCO: N | 9.997

NCCC=CCO:

- [NH3+]CCC=CCO: N | 9.985

C1CC2NCSC2CN1:

- C1CC2NCSC2C[NH2+]1: N | 9.985
- C1CC2[NH2+]CSC2CN1: N | 9.821
- C1CC2NC[SH+]C2CN1: S | 8.985

CC#CCC(O)=NC:

- CC#CCC(O)=[NH+]C: N | 10.035